Calculated isomers (isolated molecules, 298.15 K)

C11H20 (±0.2 kcal/mol)

isomer: enthalpy above the lowest of these (kcal/mol)
- CC/C=C\[C@@H]1C[C@@H]1C(C)(C)C: 3.8
- CC/C=C/[C@@H]1C[C@@H]1C(C)(C)C: 3.3
- CC/C=C\[C@@H]1C[C@H]1C(C)(C)C: 0.9
- CC/C=C/[C@@H]1C[C@H]1C(C)(C)C: 0.0

C4H5F3O (±0.18 kcal/mol)

- O/C(=C/C(F)F)CF: 2.9
- O/C(=C\C(F)F)CF: 0.0

C17H20BN3O3 (±0.3 kcal/mol)

- Cc1cc(/N=N\c2cccnc2B(O)O)cc(C(C)(C)C)c1C=O: 12.5
- Cc1cc(/N=N/c2cccnc2B(O)O)cc(C(C)(C)C)c1C=O: 0.0

C16H29N (±0.3 kcal/mol)

- C1CC[C@@H]2C[C@H]3CCCCNC[C@H]3C[C@@H]2CC1: 4.1
- C1CC[C@@H]2C[C@@H]3CCCCNC[C@H]3C[C@@H]2CC1: 2.5
- C1CC[C@@H]2C[C@@H]3CNCCCC[C@H]3C[C@@H]2CC1: 1.0
- C1CC[C@@H]2C[C@@H]3CCCCNC[C@H]3C[C@H]2CC1: 0.0

C12H15N (±0.6 kcal/mol)

- C=CC[C@@H]1CC[C@H]1c1ccncc1: 20.3
- CC[C@@H]1C[C@H]1/C=C/c1ccncc1: 18.2
- Cc1ccc(/C=C/[C@@H]2C[C@H]2N)cc1: 15.8
- C=C[C@@H]1CC[C@H]1c1ccc(N)cc1: 14.1
- C[C@@H]1C[C@H]1/C=C/c1ccc(N)cc1: 12.0
- Nc1ccc([C@H]2[C@@H]3CCC[C@@H]32)cc1: 0.0

C7H8F3NO2 (±0.2 kcal/mol)

- CC(=O)CCC(=O)/N=C\C(F)(F)F: 3.9
- CC(=O)CCC(=O)/N=C/C(F)(F)F: 0.0